Conformers of C=C[C@]1(C(=O)Oc2cnncc2OC)CN[C@H](Cl)[C@@H]1SCCl, computed (isolated molecules, atoms numbered as in the SMILES, hydrogens last, machine-learned potential, ±0.1 kcal/mol):

conformer	shape	relative energy (kcal/mol)
1	C1-C2-C3-C4 13°; C2-C3-C4-O5 -80°; C3-C4-O6-C7 -170°; C4-O6-C7-C8 82°; C11-C12-O13-C14 -154°	0.00
2	C1-C2-C3-C4 142°; C2-C3-C4-O5 17°; C3-C4-O6-C7 -168°; C4-O6-C7-C8 -114°; C11-C12-O13-C14 5°	0.04
3	C1-C2-C3-C4 101°; C2-C3-C4-O5 -126°; C3-C4-O6-C7 166°; C4-O6-C7-C8 115°; C11-C12-O13-C14 -2°	0.69
4	C1-C2-C3-C4 136°; C2-C3-C4-O5 165°; C3-C4-O6-C7 -172°; C4-O6-C7-C8 -116°; C11-C12-O13-C14 4°	1.20
5	C1-C2-C3-C4 19°; C2-C3-C4-O5 -95°; C3-C4-O6-C7 177°; C4-O6-C7-C8 114°; C11-C12-O13-C14 -4°	1.29